**Calculated bonds broken and formed (isolated molecules, 298.15 K, bond dissociation enthalpies in kJ/mol, machine-learned potential, ±2 kJ/mol)**

CC(=O)Oc1cccnc1[N+](=O)[O-] + Br (hydrogen bromide) → CBr (bromomethane) + O=COc1cccnc1[N+](=O)[O-]: ΔH 58.6 kJ/mol
  broken: C-C in CC(=O)Oc1cccnc1[N+](=O)[O-] 407.0, Br-H in Br (hydrogen bromide) 364.7
  formed: C-Br in CBr (bromomethane) 293.5, C-H in O=COc1cccnc1[N+](=O)[O-] 419.6

CC(=O)Oc1ncccc1C(C)C + CCl (chloromethane) → Cc1ncccc1C(C)C + CC(=O)OCl: ΔH 155.4 kJ/mol
  broken: C-O in CC(=O)Oc1ncccc1C(C)C 410.1, C-Cl in CCl (chloromethane) 349.7
  formed: C-C in Cc1ncccc1C(C)C 407.7, O-Cl in CC(=O)OCl 196.7